Computed reaction enthalpies from bond strengths (gas phase, 298.15 K, bond dissociation enthalpies in kJ/mol, from a machine-learned potential, ±2 kJ/mol)

CCCC(=O)CCO + BrBr (bromine) → CCBr (bromoethane) + O=C(CBr)CCO
Broken: C-C in CCCC(=O)CCO 349, Br-Br in BrBr (bromine) 192
Formed: C-Br in CCBr (bromoethane) 296, C-Br in O=C(CBr)CCO 260
ΔH = 541 - 556 = -15 kJ/mol